Bond lengths and angles (computed, isolated molecules, atoms numbered as in the SMILES, hydrogens last):

NC(=O)[C@@H]1c2c(N)cccc2C[C@@H]1/C=N/c1nnncc1O

| bond | length (Å) |
| --- | --- |
| N1-C2 | 1.356 |
| C2=O3 | 1.223 |
| C2-C4 | 1.528 |
| C4-C5 | 1.507 |
| C5:C6 | 1.396 |
| C6-N7 | 1.388 |
| C6:C8 | 1.399 |
| C8:C9 | 1.391 |
| C9:C10 | 1.394 |
| C10:C11 | 1.389 |
| C11-C12 | 1.508 |
| C12-C13 | 1.542 |
| C13-C14 | 1.493 |
| C14=N15 | 1.272 |
| N15-C16 | 1.398 |
| C16:N17 | 1.329 |
| N17:N18 | 1.321 |
| N18:N19 | 1.322 |
| N19:C20 | 1.333 |
| C20:C21 | 1.385 |
| C21-O22 | 1.331 |
| C13-C4 | 1.555 |
| C21:C16 | 1.394 |
| C11:C5 | 1.392 |
| N1-H23 | 1.004 |
| N1-H24 | 1.005 |
| C4-H25 | 1.089 |
| N7-H26 | 1.005 |
| N7-H27 | 1.008 |
| C8-H28 | 1.082 |
| C9-H29 | 1.081 |
| C10-H30 | 1.081 |
| C12-H31 | 1.089 |
| C12-H32 | 1.094 |
| C13-H33 | 1.095 |
| C14-H34 | 1.093 |
| C20-H35 | 1.081 |
| O22-H36 | 0.976 |

| angle | value (degrees) |
| --- | --- |
| N1-C2-O3 | 121.9 |
| N1-C2-C4 | 115.6 |
| O3-C2-C4 | 122.5 |
| C2-C4-C5 | 110.8 |
| C2-C4-C13 | 115.2 |
| C5-C4-C13 | 101.4 |
| C4-C5-C6 | 126.5 |
| C4-C5-C11 | 112.0 |
| C6-C5-C11 | 121.5 |
| C5-C6-N7 | 120.7 |
| C5-C6-C8 | 117.5 |
| N7-C6-C8 | 121.8 |
| C6-C8-C9 | 120.8 |
| C8-C9-C10 | 121.5 |

NC(=O)[C@@H]1c2c(N)cccc2C[C@H]1/C=N/c1nnncc1O

| bond | length (Å) |
| --- | --- |
| N1-C2 | 1.354 |
| C2=O3 | 1.224 |
| C2-C4 | 1.521 |
| C4-C5 | 1.509 |
| C5:C6 | 1.396 |
| C6-N7 | 1.395 |
| C6:C8 | 1.400 |
| C8:C9 | 1.389 |
| C9:C10 | 1.394 |
| C10:C11 | 1.386 |
| C11-C12 | 1.507 |
| C12-C13 | 1.541 |
| C13-C14 | 1.493 |
| C14=N15 | 1.270 |
| N15-C16 | 1.394 |
| C16:N17 | 1.327 |
| N17:N18 | 1.325 |
| N18:N19 | 1.319 |
| N19:C20 | 1.336 |
| C20:C21 | 1.383 |
| C21-O22 | 1.331 |
| C13-C4 | 1.549 |
| C21:C16 | 1.396 |
| C11:C5 | 1.395 |
| N1-H23 | 1.005 |
| N1-H24 | 1.005 |
| C4-H25 | 1.091 |
| N7-H26 | 1.006 |
| N7-H27 | 1.008 |
| C8-H28 | 1.082 |
| C9-H29 | 1.081 |
| C10-H30 | 1.081 |
| C12-H31 | 1.093 |
| C12-H32 | 1.089 |
| C13-H33 | 1.096 |
| C14-H34 | 1.092 |
| C20-H35 | 1.081 |
| O22-H36 | 0.978 |

| angle | value (degrees) |
| --- | --- |
| N1-C2-O3 | 122.1 |
| N1-C2-C4 | 115.3 |
| O3-C2-C4 | 122.5 |
| C2-C4-C5 | 117.4 |
| C2-C4-C13 | 110.8 |
| C5-C4-C13 | 102.0 |
| C4-C5-C6 | 128.1 |
| C4-C5-C11 | 110.9 |
| C6-C5-C11 | 120.8 |
| C5-C6-N7 | 121.3 |
| C5-C6-C8 | 117.8 |
| N7-C6-C8 | 120.9 |
| C6-C8-C9 | 120.9 |
| C8-C9-C10 | 121.2 |

NC(=O)[C@@H]1c2c(N)cccc2C[C@H]1/C=N\c1nnncc1O

| bond | length (Å) |
| --- | --- |
| N1-C2 | 1.348 |
| C2=O3 | 1.221 |
| C2-C4 | 1.531 |
| C4-C5 | 1.506 |
| C5:C6 | 1.398 |
| C6-N7 | 1.394 |
| C6:C8 | 1.398 |
| C8:C9 | 1.391 |
| C9:C10 | 1.392 |
| C10:C11 | 1.389 |
| C11-C12 | 1.503 |
| C12-C13 | 1.545 |
| C13-C14 | 1.494 |
| C14=N15 | 1.280 |
| N15-C16 | 1.395 |
| C16:N17 | 1.329 |
| N17:N18 | 1.330 |
| N18:N19 | 1.312 |
| N19:C20 | 1.338 |
| C20:C21 | 1.378 |
| C21-O22 | 1.336 |
| C13-C4 | 1.565 |
| C21:C16 | 1.398 |
| C11:C5 | 1.389 |
| N1-H23 | 1.011 |
| N1-H24 | 1.004 |
| C4-H25 | 1.097 |
| N7-H26 | 1.012 |
| N7-H27 | 1.008 |
| C8-H28 | 1.082 |
| C9-H29 | 1.081 |
| C10-H30 | 1.081 |
| C12-H31 | 1.092 |
| C12-H32 | 1.092 |
| C13-H33 | 1.084 |
| C14-H34 | 1.090 |
| C20-H35 | 1.080 |
| O22-H36 | 0.970 |

| angle | value (degrees) |
| --- | --- |
| N1-C2-O3 | 123.2 |
| N1-C2-C4 | 115.4 |
| O3-C2-C4 | 121.3 |
| C2-C4-C5 | 114.1 |
| C2-C4-C13 | 114.9 |
| C5-C4-C13 | 103.2 |
| C4-C5-C6 | 127.4 |
| C4-C5-C11 | 111.7 |
| C6-C5-C11 | 120.9 |
| C5-C6-N7 | 120.0 |
| C5-C6-C8 | 117.6 |
| N7-C6-C8 | 122.3 |
| C6-C8-C9 | 121.1 |
| C8-C9-C10 | 121.0 |

C=C(C)C[C@@H](Br)C1CCC1

| bond | length (Å) |
| --- | --- |
| C1=C2 | 1.334 |
| C2-C3 | 1.500 |
| C2-C4 | 1.506 |
| C4-C5 | 1.526 |
| C5-Br6 | 1.966 |
| C5-C7 | 1.511 |
| C7-C8 | 1.543 |
| C8-C9 | 1.546 |
| C9-C10 | 1.546 |
| C10-C7 | 1.544 |
| C1-H11 | 1.082 |
| C1-H12 | 1.081 |
| C3-H13 | 1.088 |
| C3-H14 | 1.091 |
| C3-H15 | 1.092 |
| C4-H16 | 1.091 |
| C4-H17 | 1.092 |
| C5-H18 | 1.088 |
| C7-H19 | 1.094 |
| C8-H20 | 1.088 |
| C8-H21 | 1.088 |
| C9-H22 | 1.089 |
| C9-H23 | 1.087 |
| C10-H24 | 1.090 |
| C10-H25 | 1.088 |

| angle | value (degrees) |
| --- | --- |
| C1-C2-C3 | 122.0 |
| C1-C2-C4 | 121.1 |
| C3-C2-C4 | 116.8 |
| C2-C4-C5 | 112.6 |
| C4-C5-Br6 | 107.6 |
| C4-C5-C7 | 112.7 |
| Br6-C5-C7 | 111.6 |
| C5-C7-C8 | 121.8 |
| C5-C7-C10 | 120.5 |
| C8-C7-C10 | 88.7 |
| C7-C8-C9 | 88.0 |
| C8-C9-C10 | 88.5 |
| C9-C10-C7 | 87.9 |

O=Cc1cnco1

| bond | length (Å) |
| --- | --- |
| O1=C2 | 1.210 |
| C2-C3 | 1.458 |
| C3:C4 | 1.358 |
| C4:N5 | 1.382 |
| N5:C6 | 1.294 |
| C6:O7 | 1.345 |
| O7:C3 | 1.372 |
| C2-H8 | 1.101 |
| C4-H9 | 1.074 |
| C6-H10 | 1.075 |

| angle | value (degrees) |
| --- | --- |
| O1-C2-C3 | 122.8 |
| C2-C3-C4 | 134.5 |
| C2-C3-O7 | 117.8 |
| C4-C3-O7 | 107.7 |
| C3-C4-N5 | 109.2 |
| C4-N5-C6 | 104.0 |
| N5-C6-O7 | 115.2 |
| C6-O7-C3 | 104.0 |

CC(=O)CB[Si](C)(C)C

| bond | length (Å) |
| --- | --- |
| C1-C2 | 1.506 |
| C2=O3 | 1.214 |
| C2-C4 | 1.501 |
| C4-B5 | 1.573 |
| B5-Si6 | 2.026 |
| Si6-C7 | 1.878 |
| Si6-C8 | 1.875 |
| Si6-C9 | 1.874 |
| C1-H10 | 1.085 |
| C1-H11 | 1.091 |
| C1-H12 | 1.091 |
| C4-H13 | 1.101 |
| C4-H14 | 1.092 |
| B5-H15 | 1.198 |
| C7-H16 | 1.090 |
| C7-H17 | 1.092 |
| C7-H18 | 1.091 |
| C8-H19 | 1.092 |
| C8-H20 | 1.090 |
| C8-H21 | 1.091 |
| C9-H22 | 1.091 |
| C9-H23 | 1.091 |
| C9-H24 | 1.091 |

| angle | value (degrees) |
| --- | --- |
| C1-C2-O3 | 121.7 |
| C1-C2-C4 | 116.7 |
| O3-C2-C4 | 121.5 |
| C2-C4-B5 | 115.5 |
| C4-B5-Si6 | 125.6 |
| B5-Si6-C7 | 111.8 |
| B5-Si6-C8 | 108.3 |
| B5-Si6-C9 | 109.7 |
| C7-Si6-C8 | 109.1 |
| C7-Si6-C9 | 108.6 |
| C8-Si6-C9 | 109.3 |